**Deprotonation enthalpies (calculated, gas phase, 298.15 K, ±2 kJ/mol)**

**CC(CCS)C(N)=O**

ion formed: atom | deprotonation enthalpy (kJ/mol)
CC(CC[S-])C(N)=O: S | 1421.0
CC(CCS)C([NH-])=O: N | 1488.3
C[C-](CCS)C(N)=O: C | 1552.8

**CC(CCS)N[N+](=O)[O-]**

CC(CC[S-])N[N+](=O)[O-]: S | 1401.5
CC(CCS)[N-][N+](=O)[O-]: N | 1406.8

**CC(CCS)S(C)(=O)=O**

CC(CC[S-])S(C)(=O)=O: S | 1423.2
C[C-](CCS)S(C)(=O)=O: C | 1517.3
[CH2-]S(=O)(=O)C(C)CCS: C | 1519.7

**CC(CCS)[N+](=O)[O-]**

CC(CC[S-])[N+](=O)[O-]: S | 1435.8
C[C-](CCS)[N+](=O)[O-]: C | 1469.1